## Deprotonation enthalpies (computed, isolated molecules, 298.15 K, from a machine-learned potential, ±2 kJ/mol)

### O=[N+]([O-])COc1cccc(CO)c1

| ion formed | atom | deprotonation enthalpy (kJ/mol) |
| --- | --- | --- |
| O=[N+]([O-])[CH-]Oc1cccc(CO)c1 | C | 1454 |
| O=[N+]([O-])COc1cccc(C[O-])c1 | O | 1516 |

### O=[N+]([O-])COc1cccc(O)c1

| ion formed | atom | deprotonation enthalpy (kJ/mol) |
| --- | --- | --- |
| O=[N+]([O-])COc1cccc([O-])c1 | O | 1423 |
| O=[N+]([O-])[CH-]Oc1cccc(O)c1 | C | 1454 |

### O=[N+]([O-])COc1cccc(S)c1

| ion formed | atom | deprotonation enthalpy (kJ/mol) |
| --- | --- | --- |
| O=[N+]([O-])COc1cccc([S-])c1 | S | 1392 |
| O=[N+]([O-])[CH-]Oc1cccc(S)c1 | C | 1450 |

### O=[N+]([O-])COc1cccc([N+](=O)[O-])c1

| ion formed | atom | deprotonation enthalpy (kJ/mol) |
| --- | --- | --- |
| O=[N+]([O-])[CH-]Oc1cccc([N+](=O)[O-])c1 | C | 1425 |

### O=[N+]([O-])c1cccc(OCCO)c1

| ion formed | atom | deprotonation enthalpy (kJ/mol) |
| --- | --- | --- |
| O=[N+]([O-])c1cccc(OCC[O-])c1 | O | 1500 |

### O=[N+]([O-])c1cccc(OCS)c1

| ion formed | atom | deprotonation enthalpy (kJ/mol) |
| --- | --- | --- |
| O=[N+]([O-])c1cccc(OC[S-])c1 | S | 1398 |

### OCCOc1cccc(-c2ccccc2)c1

| ion formed | atom | deprotonation enthalpy (kJ/mol) |
| --- | --- | --- |
| [O-]CCOc1cccc(-c2ccccc2)c1 | O | 1547 |

### OCCOc1cccc(C2CC2)c1

| ion formed | atom | deprotonation enthalpy (kJ/mol) |
| --- | --- | --- |
| [O-]CCOc1cccc(C2CC2)c1 | O | 1526 |